# Reaction thermochemistry (computed, gas phase, 298.15 K, ±0.8 kcal/mol)

reaction                                                                                             type                                             reaction enthalpy (kcal/mol)  Gibbs energy of reaction (kcal/mol)
CC(=O)c1ccnc2c1CCCC2O + methane, C ⇌ acetaldehyde, CC=O + Cc1ccnc2c1CCCC2O                           exchange of groups with methane                  5.6                           3.1
CC(=O)c1ccnc2c1CCCC2O + water, O ⇌ CC(O)(O)c1ccnc2c1CCCC2O                                           hydration of the carbonyl group                  -3.7                          8.3
CC(=O)c1ccnc2c1CCCC2O + chlorine, ClCl ⇌ CC(=O)c1ccnc2c1CCC(Cl)C2O + hydrogen chloride, Cl           chlorination of a saturated carbon               -30.0                         -29.1
CC(=O)c1ccnc2c1CCCC2O ⇌ CC(=O)c1ccnc2c1CCCC2=O + hydrogen, [H][H]                                    loss of hydrogen from the alcohol                19.0                          9.9
CC(=O)c1ccnc2c1CCCC2O + hydroxylamine, NO ⇌ CC(=NO)c1ccnc2c1CCCC2O + water, O                        oxime formation                                  -11.7                         -10.3
CC(=O)c1ccnc2c1CCCC2O + methanol, CO ⇌ COC(C)(O)c1ccnc2c1CCCC2O                                      addition of methanol to the carbonyl group       -7.2                          6.0
CC(=O)c1ccnc2c1CCCC2O + methylamine, CN ⇌ CN=C(C)c1ccnc2c1CCCC2O + water, O                          imine formation with methylamine                 -1.1                          -0.2
CC(=O)c1ccnc2c1CCCC2O + nitric acid, O[N+](=O)[O-] ⇌ CC(=O)c1c([N+](=O)[O-])cnc2c1CCCC2O + water, O  nitration of the aromatic ring with nitric acid  -25.8                         -24.6